Computed conformers (gas phase, atoms numbered as in the SMILES, hydrogens last, from a machine-learned potential, ±0.1 kcal/mol):

**C#CCCOC(=O)OCCF**

| conformer | shape | ΔE (kcal/mol) |
| --- | --- | --- |
| 1 | C2-C3-C4-O5 176°; C3-C4-O5-C6 82°; C4-O5-C6-O7 0°; O5-C6-O8-C9 -179°; C6-O8-C9-C10 80° | 0.00 |
| 2 | C2-C3-C4-O5 176°; C3-C4-O5-C6 82°; C4-O5-C6-O7 1°; O5-C6-O8-C9 -179°; C6-O8-C9-C10 -177° | 0.21 |
| 3 | C2-C3-C4-O5 180°; C3-C4-O5-C6 180°; C4-O5-C6-O7 0°; O5-C6-O8-C9 180°; C6-O8-C9-C10 177° | 0.46 |
| 4 | C2-C3-C4-O5 -61°; C3-C4-O5-C6 -79°; C4-O5-C6-O7 0°; O5-C6-O8-C9 179°; C6-O8-C9-C10 -80° | 0.52 |
| 5 | C2-C3-C4-O5 176°; C3-C4-O5-C6 80°; C4-O5-C6-O7 1°; O5-C6-O8-C9 174°; C6-O8-C9-C10 -106° | 0.64 |

**C#CCCOC(=O)OCCN**

| conformer | shape | ΔE (kcal/mol) |
| --- | --- | --- |
| 1 | C2-C3-C4-O5 -175°; C3-C4-O5-C6 -82°; C4-O5-C6-O7 0°; O5-C6-O8-C9 -180°; C6-O8-C9-C10 179° | 0.00 |
| 2 | C2-C3-C4-O5 177°; C3-C4-O5-C6 81°; C4-O5-C6-O7 4°; O5-C6-O8-C9 172°; C6-O8-C9-C10 -93° | 0.57 |
| 3 | C2-C3-C4-O5 -180°; C3-C4-O5-C6 -180°; C4-O5-C6-O7 0°; O5-C6-O8-C9 178°; C6-O8-C9-C10 -84° | 0.76 |
| 4 | C2-C3-C4-O5 175°; C3-C4-O5-C6 82°; C4-O5-C6-O7 1°; O5-C6-O8-C9 180°; C6-O8-C9-C10 -83° | 1.07 |
| 5 | C2-C3-C4-O5 -180°; C3-C4-O5-C6 -180°; C4-O5-C6-O7 0°; O5-C6-O8-C9 -179°; C6-O8-C9-C10 82° | 1.31 |